Enthalpies of isomers, calculated (gas phase, 298.15 K, ±0.2 kcal/mol):

C8H16O3:

isomer: enthalpy above the lowest of these (kcal/mol)
- COC[C@@H](O)[C@H](O)CC1CC1: 0.0
- COC[C@@H](O)[C@@H](O)CC1CC1: 1.0

C10H11NO3:

- CC(=O)O[C@@H]1O[C@H]1c1ccc(N)cc1: 0.0
- CC(=O)O[C@@H]1O[C@@H]1c1ccc(N)cc1: 0.4